# Torsional energies of CS(=O)(=O)Cc1ccc(F)cc1, calculated (gas phase, the rest relaxed at each angle, atoms numbered as in the SMILES, hydrogens last, machine-learned potential, ±0.1 kcal/mol)

C1-S2-C5-C6 angle (degrees),relative energy (kcal/mol)
0,3.4
30,1.4
60,0.0
90,2.1
120,4.5
150,2.8
180,1.1
210,2.8
240,4.5
270,2.1
300,0.0
330,1.4